**Computed conformers (isolated molecules, atoms numbered as in the SMILES, hydrogens last, ±0.1 kcal/mol)**

O=C(O)[C@@H](C[C@H]1CO1)C(F)F:

conformer: shape, relative energy (kcal/mol)
1: O1-C2-O3-H12 -1°; O1-C2-C4-C5 -2°; C2-C4-C5-C6 -70°; C4-C5-C6-C7 -135°; C2-C4-C9-F10 178°, 0.00
2: O1-C2-O3-H12 -1°; O1-C2-C4-C5 -59°; C2-C4-C5-C6 -62°; C4-C5-C6-C7 -140°; C2-C4-C9-F10 180°, 0.78
3: O1-C2-O3-H12 0°; O1-C2-C4-C5 -90°; C2-C4-C5-C6 64°; C4-C5-C6-C7 97°; C2-C4-C9-F10 67°, 1.23
4: O1-C2-O3-H12 -1°; O1-C2-C4-C5 -9°; C2-C4-C5-C6 -74°; C4-C5-C6-C7 100°; C2-C4-C9-F10 175°, 1.44
5: O1-C2-O3-H12 -2°; O1-C2-C4-C5 -22°; C2-C4-C5-C6 -67°; C4-C5-C6-C7 -137°; C2-C4-C9-F10 60°, 1.71

O=C(C1CCCCC1)[C@@H]1CCOC1:

1: O1-C2-C3-C4 -89°; O1-C2-C9-C10 7°; C2 on C3 equatorial, 0.00
2: O1-C2-C3-C4 -11°; O1-C2-C9-C10 44°; C2 on C3 equatorial, 0.02
3: O1-C2-C3-C4 -104°; O1-C2-C9-C10 46°; C2 on C3 equatorial, 0.20
4: O1-C2-C3-C4 -60°; O1-C2-C9-C10 -117°; C2 on C3 equatorial, 0.35
5: O1-C2-C3-C4 -41°; O1-C2-C9-C10 113°; C2 on C3 equatorial, 0.64

COc1ccc([P@@H]CC=O)cc1:

1: C1-O2-C3-C4 -179°; C5-C6-P7-C8 100°; C6-P7-C8-C9 57°; P7-C8-C9-O10 -104°, 0.00
2: C1-O2-C3-C4 179°; C5-C6-P7-C8 -79°; C6-P7-C8-C9 57°; P7-C8-C9-O10 -105°, 0.08
3: C1-O2-C3-C4 -180°; C5-C6-P7-C8 95°; C6-P7-C8-C9 50°; P7-C8-C9-O10 94°, 0.21
4: C1-O2-C3-C4 0°; C5-C6-P7-C8 -70°; C6-P7-C8-C9 175°; P7-C8-C9-O10 -107°, 1.38
5: C1-O2-C3-C4 -1°; C5-C6-P7-C8 99°; C6-P7-C8-C9 61°; P7-C8-C9-O10 20°, 1.57

C#C/C=C/C=C/C=C/SC:

1: C3-C4-C5-C6 180°; C5-C6-C7-C8 -180°; C7-C8-S9-C10 180°, 0.00
2: C3-C4-C5-C6 -180°; C5-C6-C7-C8 26°; C7-C8-S9-C10 -151°, 2.73
3: C3-C4-C5-C6 22°; C5-C6-C7-C8 -180°; C7-C8-S9-C10 -160°, 3.20
4: C3-C4-C5-C6 23°; C5-C6-C7-C8 -179°; C7-C8-S9-C10 158°, 3.21
5: C3-C4-C5-C6 26°; C5-C6-C7-C8 28°; C7-C8-S9-C10 -151°, 5.88

C#C/C=C/C=C/C=C\SC:

1: C3-C4-C5-C6 180°; C5-C6-C7-C8 176°; C7-C8-S9-C10 157°, 0.00
2: C3-C4-C5-C6 -180°; C5-C6-C7-C8 -180°; C7-C8-S9-C10 -180°, 0.04
3: C3-C4-C5-C6 179°; C5-C6-C7-C8 -14°; C7-C8-S9-C10 -169°, 2.09
4: C3-C4-C5-C6 -180°; C5-C6-C7-C8 177°; C7-C8-S9-C10 -79°, 2.40
5: C3-C4-C5-C6 23°; C5-C6-C7-C8 178°; C7-C8-S9-C10 165°, 3.27

N#Cc1ccc(CO/C=C/C2CC2)cc1:

1: C5-C6-C7-O8 156°; C6-C7-O8-C9 -74°; C7-O8-C9-C10 3°; C9-C10-C11-C12 148°, 0.00
2: C5-C6-C7-O8 26°; C6-C7-O8-C9 74°; C7-O8-C9-C10 -4°; C9-C10-C11-C12 29°, 0.50
3: C5-C6-C7-O8 168°; C6-C7-O8-C9 180°; C7-O8-C9-C10 0°; C9-C10-C11-C12 30°, 0.58
4: C5-C6-C7-O8 161°; C6-C7-O8-C9 -71°; C7-O8-C9-C10 166°; C9-C10-C11-C12 146°, 1.44